Distorted molecules: computed positions (Å), displacements from the relaxed shape (Å), forces (eV/Å, ±0.009) and work on the way back, half of force times distance (eV); atoms in the order of the SMILES, hydrogens last

CN(CC1CCC1)C(=O)CC(F)(F)F

{"atoms": ["C", "N", "C", "C", "C", "C", "C", "C", "O", "C", "C", "F", "F", "F", "H", "H", "H", "H", "H", "H", "H", "H", "H", "H", "H", "H", "H", "H"],
 "positions": [[-0.243, -1.632, -1.357], [0.669, -0.908, -0.626], [0.897, 0.499, -1.141], [-0.301, 1.402, -0.786], [-0.139, 2.899, -1.146], [-0.833, 3.218, 0.144], [-0.533, 1.791, 0.651], [1.13, -1.153, 0.557], [1.923, -0.398, 1.239], [0.974, -2.552, 1.125], [-0.371, -2.606, 1.937], [-0.57, -3.821, 2.491], [-1.431, -2.37, 1.176], [-0.387, -1.753, 2.938], [-0.275, -2.793, -1.058], [0.013, -1.671, -2.474], [-1.313, -1.359, -1.348], [1.716, 0.919, -0.671], [1.012, 0.412, -2.273], [-1.157, 1.04, -1.37], [0.961, 3.186, -1.046], [-0.473, 3.314, -2.079], [-0.543, 4.084, 0.693], [-1.963, 3.35, -0.056], [-1.365, 1.292, 1.113], [0.287, 1.825, 1.23], [0.845, -3.381, 0.39], [1.632, -2.74, 1.83]],
 "displacements": [[0.02, 0.055, 0.065], [0.026, -0.042, 0.019], [0.038, 0.012, 0.009], [0.003, -0.007, 0.069], [-0.022, -0.015, 0.008], [0.074, -0.001, 0.007], [0.056, 0.006, 0.033], [-0.046, 0.03, -0.006], [0.045, 0.015, 0.039], [0.077, 0.01, -0.023], [0.007, -0.004, -0.014], [-0.026, -0.013, -0.018], [0.031, 0.002, -0.015], [0.001, -0.052, 0.008], [-0.025, -0.076, 0.034], [-0.032, -0.014, -0.006], [-0.025, -0.035, 0.002], [-0.046, 0.048, 0.01], [-0.016, -0.004, -0.045], [0.06, -0.008, -0.036], [0.029, -0.01, 0.004], [0.026, 0.014, 0.018], [0.022, 0.037, -0.061], [0.006, 0.006, 0.014], [0.004, 0.055, -0.03], [-0.041, 0.077, 0.026], [-0.003, -0.022, -0.02], [-0.08, 0.029, -0.006]],
 "forces": [[-1.912, -4.938, -2.65], [0.402, 3.938, -1.525], [-2.447, -1.122, -1.492], [0.967, -0.553, -2.433], [2.72, 0.172, 0.135], [-3.255, 0.284, -0.268], [-3.34, 0.741, -1.541], [4.412, -0.182, 4.198], [-2.588, -1.402, -2.1], [-5.842, 0.092, -2.414], [0.922, -0.814, -0.281], [0.301, 0.006, -0.311], [-0.457, 0.251, -0.361], [0.079, 0.657, 0.312], [0.218, 2.659, -0.556], [0.009, 0.29, 1.52], [0.525, 0.463, 0.51], [1.957, 0.344, 0.726], [0.005, 0.187, 1.515], [-0.278, -0.072, 0.782], [-1.146, -0.374, -0.172], [-0.391, -0.06, -0.366], [0.469, 0.462, 0.55], [1.58, -0.292, 0.352], [-0.111, -0.23, 0.556], [2.96, -0.475, 1.921], [0.538, 0.729, 0.532], [3.707, -0.764, 2.859]],
 "work": [[0.241], [0.092], [0.06], [0.081], [0.031], [0.122], [0.117], [0.117], [0.11], [0.197], [-0.007], [0.001], [0.004], [0.016], [0.113], [0.007], [0.014], [0.033], [0.035], [0.022], [0.015], [0.009], [0.003], [-0.006], [0.015], [0.054], [0.014], [0.168]]}

Sum of the work: 1.675 eV. Energy above the relaxed shape: 1.685 eV

N#CCSC(=O)CS

{"atoms": ["N", "C", "C", "S", "C", "O", "C", "S", "H", "H", "H", "H", "H"],
 "positions": [[-3.222, 0.694, -0.87], [-2.134, 0.955, -1.16], [-0.77, 1.216, -1.329], [0.347, -0.138, -1.364], [0.664, 0.013, 0.379], [0.239, 0.916, 1.052], [1.495, -1.116, 0.935], [0.411, -2.376, 1.66], [-0.726, 1.588, -2.579], [-0.389, 2.078, -0.902], [2.178, -0.718, 1.681], [2.057, -1.618, 0.15], [-0.155, -1.557, 2.555]],
 "displacements": [[0.0, 0.0, 0.0], [0.0, 0.0, 0.0], [-0.008, -0.062, 0.208], [0.0, 0.0, 0.0], [0.0, 0.0, 0.0], [0.0, 0.0, 0.0], [0.0, 0.0, 0.0], [0.0, 0.0, 0.0], [0.0, 0.0, 0.0], [0.0, 0.0, 0.0], [0.0, 0.0, 0.0], [0.0, 0.0, 0.0], [0.0, 0.0, 0.0]],
 "forces": [[-0.214, 0.034, -0.285], [-1.52, -0.577, 1.442], [0.643, 1.008, -6.888], [0.127, -0.213, 0.736], [0.429, -0.588, 0.291], [0.008, -0.109, -0.015], [0.066, 0.093, 0.135], [-0.01, 0.018, -0.004], [-0.108, -0.957, 3.164], [0.564, 1.33, 1.431], [0.008, -0.035, 0.009], [-0.006, 0.005, -0.004], [0.011, -0.007, -0.012]],
 "work": [[0.0], [0.0], [0.75], [0.0], [0.0], [0.0], [0.0], [0.0], [0.0], [0.0], [0.0], [0.0], [0.0]]}

Sum of the work: 0.750 eV. Energy above the relaxed shape: 0.899 eV

CN(C)CN(C)/C=C/C(N)=O

{"atoms": ["C", "N", "C", "C", "N", "C", "C", "C", "C", "N", "O", "H", "H", "H", "H", "H", "H", "H", "H", "H", "H", "H", "H", "H", "H", "H"],
 "positions": [[-0.728, -2.013, 0.599], [-1.829, -1.134, 0.242], [-2.995, -1.331, 0.982], [-1.517, 0.25, 0.55], [-0.468, 0.772, -0.284], [-0.702, 0.818, -1.708], [0.8, 0.863, 0.185], [1.919, 1.086, -0.538], [3.194, 1.176, 0.182], [4.293, 1.377, -0.614], [3.31, 1.049, 1.393], [-0.98, -3.035, 0.323], [0.173, -1.724, 0.062], [-0.511, -1.987, 1.678], [-3.3, -2.554, 0.644], [-2.946, -1.496, 2.022], [-3.867, -0.88, 0.632], [-2.428, 0.831, 0.391], [-1.204, 0.382, 1.596], [-0.242, -0.031, -2.22], [-0.292, 1.74, -2.121], [-1.773, 0.787, -1.891], [0.912, 0.756, 1.258], [1.905, 1.184, -1.614], [4.177, 1.716, -1.55], [5.15, 1.598, -0.141]],
 "displacements": [[0.0, 0.0, 0.0], [0.0, 0.0, 0.0], [0.051, 0.203, 0.056], [0.0, 0.0, 0.0], [0.0, 0.0, 0.0], [0.0, 0.0, 0.0], [0.0, 0.0, 0.0], [0.0, 0.0, 0.0], [0.0, 0.0, 0.0], [0.0, 0.0, 0.0], [0.0, 0.0, 0.0], [0.0, 0.0, 0.0], [0.0, 0.0, 0.0], [0.0, 0.0, 0.0], [0.0, 0.0, 0.0], [0.0, 0.0, 0.0], [0.0, 0.0, 0.0], [0.0, 0.0, 0.0], [0.0, 0.0, 0.0], [0.0, 0.0, 0.0], [0.0, 0.0, 0.0], [0.0, 0.0, 0.0], [0.0, 0.0, 0.0], [0.0, 0.0, 0.0], [0.0, 0.0, 0.0], [0.0, 0.0, 0.0]],
 "forces": [[-0.193, -0.109, 0.132], [1.042, 1.79, -0.119], [-1.603, -7.5, -1.725], [0.886, 0.548, -0.49], [0.104, 0.147, 0.027], [-0.017, 0.015, 0.014], [-0.052, 0.019, -0.014], [0.038, 0.004, -0.014], [-0.007, -0.007, -0.004], [0.015, 0.011, -0.009], [0.004, -0.001, -0.005], [-0.058, 0.002, 0.01], [-0.062, 0.054, -0.016], [-0.003, 0.005, -0.025], [0.488, 2.917, 1.017], [0.366, 0.664, 1.611], [-1.012, 1.486, -0.372], [0.058, 0.003, -0.028], [-0.003, -0.025, -0.001], [0.007, -0.002, -0.003], [-0.005, -0.016, -0.003], [0.016, 0.005, -0.001], [0.004, -0.003, -0.004], [0.002, -0.004, 0.007], [-0.002, -0.006, 0.011], [-0.009, 0.0, 0.004]],
 "work": [[0.0], [0.0], [0.85], [0.0], [0.0], [0.0], [0.0], [0.0], [0.0], [0.0], [0.0], [0.0], [0.0], [0.0], [0.0], [0.0], [0.0], [0.0], [0.0], [0.0], [0.0], [0.0], [0.0], [0.0], [0.0], [0.0]]}

Sum of the work: 0.850 eV. Energy above the relaxed shape: 1.007 eV